## Conformers (computed, gas phase, atoms numbered as in the SMILES, hydrogens last, machine-learned potential, ±0.1 kcal/mol)

### O=C/C=C/C=N/c1ccco1

conformer  shape                                                    energy above the lowest (kcal/mol)
1          O1-C2-C3-C4 -180°; C3-C4-C5-N6 -180°; C5-N6-C7-C8 -180°  0.00
2          O1-C2-C3-C4 0°; C3-C4-C5-N6 179°; C5-N6-C7-C8 180°       2.13
3          O1-C2-C3-C4 -180°; C3-C4-C5-N6 -1°; C5-N6-C7-C8 180°     2.50
4          O1-C2-C3-C4 1°; C3-C4-C5-N6 0°; C5-N6-C7-C8 180°         4.03

### O=C/C=C\C=N\c1ccco1

conformer  shape                                                  energy above the lowest (kcal/mol)
1          O1-C2-C3-C4 180°; C3-C4-C5-N6 180°; C5-N6-C7-C8 -180°  0.00
2          O1-C2-C3-C4 2°; C3-C4-C5-N6 180°; C5-N6-C7-C8 179°     0.64
3          O1-C2-C3-C4 -173°; C3-C4-C5-N6 22°; C5-N6-C7-C8 -178°  2.62

### O=C/N=C/C=C/C(=O)O

conformer  shape                                                                     energy above the lowest (kcal/mol)
1          O1-C2-N3-C4 -47°; N3-C4-C5-C6 -180°; C5-C6-C7-O8 2°; C6-C7-O9-H14 180°    0.00
2          O1-C2-N3-C4 0°; N3-C4-C5-C6 -180°; C5-C6-C7-O8 -179°; C6-C7-O9-H14 -180°  1.56
3          O1-C2-N3-C4 48°; N3-C4-C5-C6 -5°; C5-C6-C7-O8 179°; C6-C7-O9-H14 180°     2.36
4          O1-C2-N3-C4 180°; N3-C4-C5-C6 0°; C5-C6-C7-O8 0°; C6-C7-O9-H14 -180°      3.21
5          O1-C2-N3-C4 1°; N3-C4-C5-C6 180°; C5-C6-C7-O8 0°; C6-C7-O9-H14 0°         7.18

### O=C/N=C/C=C\C(=O)O

conformer  shape                                                                                                 energy above the lowest (kcal/mol)
1          O1-C2-N3-C4 -56°; N3-C4-C5-C6 178°; C5-C6-C7-O8 -3°; C6-C7-O9-H14 180°                                0.00
2          O1-C2-N3-C4 -179°; N3-C4-C5-C6 -179°; C5-C6-C7-O8 -1°; C6-C7-O9-H14 -180°                             0.97
3          O1-C2-N3-C4 180°; N3-C4-C5-C6 180°; C5-C6-C7-O8 180°; C6-C7-O9-H14 -180°                              2.59
4          O1-C2-N3-C4 31°; N3-C4-C5-C6 -6°; C5-C6-C7-O8 -176°; C6-C7-O9-H14 0°; hydrogen bond O9-H···N3 1.69 Å  3.44